# Conformers, computed (isolated molecules, atoms numbered as in the SMILES, hydrogens last, machine-learned potential, ±0.004 eV)

## C=C[C@@H]([SiH3])OC/C=C\C(F)(F)F

conformer: shape | ΔE (eV)
- 1: C1-C2-C3-Si4 110°; C2-C3-O5-C6 74°; C3-O5-C6-C7 79°; O5-C6-C7-C8 -134°; C7-C8-C9-F10 68° | 0.000
- 2: C1-C2-C3-Si4 110°; C2-C3-O5-C6 68°; C3-O5-C6-C7 -180°; O5-C6-C7-C8 -147°; C7-C8-C9-F10 -46° | 0.016
- 3: C1-C2-C3-Si4 108°; C2-C3-O5-C6 69°; C3-O5-C6-C7 -178°; O5-C6-C7-C8 159°; C7-C8-C9-F10 155° | 0.017
- 4: C1-C2-C3-Si4 -113°; C2-C3-O5-C6 152°; C3-O5-C6-C7 -74°; O5-C6-C7-C8 128°; C7-C8-C9-F10 59° | 0.048
- 5: C1-C2-C3-Si4 -114°; C2-C3-O5-C6 140°; C3-O5-C6-C7 -73°; O5-C6-C7-C8 131°; C7-C8-C9-F10 177° | 0.050

## CCN(C(C)=O)c1cc(C)cc(C(F)F)c1

- 1: C1-C2-N3-C4 86°; C2-N3-C4-C5 180°; C2-N3-C7-C8 -72°; C11-C12-C13-F14 -146° | 0.000
- 2: C1-C2-N3-C4 87°; C2-N3-C4-C5 179°; C2-N3-C7-C8 -71°; C11-C12-C13-F14 -152° | 0.000
- 3: C1-C2-N3-C4 87°; C2-N3-C4-C5 179°; C2-N3-C7-C8 107°; C11-C12-C13-F14 41° | 0.003
- 4: C1-C2-N3-C4 77°; C2-N3-C4-C5 -177°; C2-N3-C7-C8 61°; C11-C12-C13-F14 36° | 0.031
- 5: C1-C2-N3-C4 -95°; C2-N3-C4-C5 -6°; C2-N3-C7-C8 -118°; C11-C12-C13-F14 154° | 0.093

## CS(=O)(=O)[C@@H](N)C[C@@H]1CO1

- 1: C1-S2-C5-N6 -60°; S2-C5-N6-H15 -70°; S2-C5-C7-C8 164°; C5-C7-C8-C9 140°; hydrogen bond N6-H···O10 2.21 Å | 0.000
- 2: C1-S2-C5-N6 151°; S2-C5-N6-H15 67°; S2-C5-C7-C8 55°; C5-C7-C8-C9 127° | 0.025
- 3: C1-S2-C5-N6 62°; S2-C5-N6-H15 -172°; S2-C5-C7-C8 83°; C5-C7-C8-C9 136° | 0.058
- 4: C1-S2-C5-N6 -72°; S2-C5-N6-H15 73°; S2-C5-C7-C8 163°; C5-C7-C8-C9 -96° | 0.081
- 5: C1-S2-C5-N6 -62°; S2-C5-N6-H15 69°; S2-C5-C7-C8 -104°; C5-C7-C8-C9 141° | 0.084

## CCCCCC(C)C

- 1: C1-C2-C3-C4 180°; C2-C3-C4-C5 -180°; C3-C4-C5-C6 -175°; C4-C5-C6-C7 174° | 0.000
- 2: C1-C2-C3-C4 -180°; C2-C3-C4-C5 175°; C3-C4-C5-C6 59°; C4-C5-C6-C7 58° | 0.013
- 3: C1-C2-C3-C4 -175°; C2-C3-C4-C5 -59°; C3-C4-C5-C6 -56°; C4-C5-C6-C7 179° | 0.024
- 4: C1-C2-C3-C4 -64°; C2-C3-C4-C5 -176°; C3-C4-C5-C6 -175°; C4-C5-C6-C7 175° | 0.025
- 5: C1-C2-C3-C4 65°; C2-C3-C4-C5 -178°; C3-C4-C5-C6 -60°; C4-C5-C6-C7 180° | 0.043

## Cc1nc(Cl)c(SCC(N)=O)c(N(C)C[C@@H](N)C(N)=O)n1

- 1: C4-C6-S7-C8 -76°; C6-S7-C8-C9 -64°; S7-C8-C9-N10 -83°; C8-C9-N10-H27 165°; C6-C12-N13-C14 26°; hydrogen bond N17-H···O11 2.05 Å | 0.000
- 2: C4-C6-S7-C8 -130°; C6-S7-C8-C9 -126°; S7-C8-C9-N10 148°; C8-C9-N10-H27 173°; C6-C12-N13-C14 47°; hydrogen bond N10-H···O20 1.91 Å | 0.212
- 3: C4-C6-S7-C8 75°; C6-S7-C8-C9 179°; S7-C8-C9-N10 125°; C8-C9-N10-H27 -5°; C6-C12-N13-C14 180°; hydrogen bond N19-H···O11 1.96 Å | 0.226
- 4: C4-C6-S7-C8 74°; C6-S7-C8-C9 170°; S7-C8-C9-N10 114°; C8-C9-N10-H27 -175°; C6-C12-N13-C14 174°; hydrogen bond N17-H···O11 2.17 Å | 0.230
- 5: C4-C6-S7-C8 -121°; C6-S7-C8-C9 -167°; S7-C8-C9-N10 32°; C8-C9-N10-H27 -10°; C6-C12-N13-C14 36° | 0.300

## C#CCCOC(=O)/C=C/CC(=O)O

- 1: C2-C3-C4-O5 176°; C3-C4-O5-C6 81°; C4-O5-C6-O7 0°; O5-C6-C8-C9 177°; C8-C9-C10-C11 129° | 0.000
- 2: C2-C3-C4-O5 -176°; C3-C4-O5-C6 -81°; C4-O5-C6-O7 1°; O5-C6-C8-C9 178°; C8-C9-C10-C11 129° | 0.002
- 3: C2-C3-C4-O5 175°; C3-C4-O5-C6 80°; C4-O5-C6-O7 -1°; O5-C6-C8-C9 -4°; C8-C9-C10-C11 129° | 0.016
- 4: C2-C3-C4-O5 175°; C3-C4-O5-C6 81°; C4-O5-C6-O7 0°; O5-C6-C8-C9 -179°; C8-C9-C10-C11 -119° | 0.030
- 5: C2-C3-C4-O5 -176°; C3-C4-O5-C6 -82°; C4-O5-C6-O7 0°; O5-C6-C8-C9 -3°; C8-C9-C10-C11 119° | 0.034